Isomers (computed, isolated molecules, 298.15 K)

**C17H15NO5S (±4 kJ/mol)**

isomer: enthalpy above the lowest of these (kJ/mol)
CSc1cccc(/C(=N/O)OC(=O)c2cccc(C)c2C(=O)O)c1: 0
Cc1cccc(C#Cc2cc(S(=O)(=O)[C@H]3C[C@@H]3C(=O)O)no2)c1C: 274

**C12H12O (±1 kJ/mol)**

C#CC[C@H]1C[C@@H]1Oc1ccccc1: 0
C#CC[C@H]1C[C@H]1Oc1ccccc1: 2

**C4H8BNO4S (±0.9 kJ/mol)**

CSCC(=O)O/N=C/B(O)O: 0
CSCC(=O)O/N=C\B(O)O: 4

**C11H20ClN3O2S (±1.2 kJ/mol)**

NC[C@]12CSCC[C@@H]([N+](=O)[O-])C[C@@]1(Cl)CCCN2: 0
NC[C@]12CSCC[C@H]([N+](=O)[O-])C[C@]1(Cl)CCCN2: 11
NC[C@]12CSCC[C@H]([N+](=O)[O-])C[C@@]1(Cl)CCCN2: 25
NC[C@]12CSCC[C@@H]([N+](=O)[O-])C[C@]1(Cl)CCCN2: 27

**C9H13N2O2P (±3 kJ/mol)**

CP(C)N(C(=O)O)c1ccc(N)cc1: 0
COC(=O)Cc1nccnc1P(C)C: 121
COC(=O)c1nncc(C)c1P(C)C: 219
COc1ccc(/C=N/O)c(P(C)C)n1: 284

**C6H10O4 (±1.9 kJ/mol)**

COC(=O)CCOC(C)=O: 0
O=CC[C@H](CCO)C(=O)O: 33
COC(=O)[C@H](O)CC(C)=O: 36
CO[C@H]1C[C@H](C(=O)O)CO1: 52
CC(=O)[C@H](O)CC(=O)CO: 70
O=C(O)[C@H](O)/C=C/CCO: 77
COC(=O)/C=C\[C@H](O)CO: 107
O=C(CO)C(=O)CCCO: 109
O=C(O)[C@H](CO)C[C@@H]1CO1: 119
COCCC(=O)[C@H](O)C=O: 151
COCO/C=C\OC(C)=O: 171
CO[C@](O)(CC=O)[C@@H]1CO1: 226

**C9H11NO2S (±2 kJ/mol)**

Nc1ccc(CSCC(=O)O)cc1: 0
CO[C@H](S)NC(=O)c1ccccc1: 75
CS(=O)(=O)c1cccnc1C1CC1: 187

**C4H9BO4 (±1.7 kJ/mol)**

CC(=O)CCOB(O)O: 0
CC(=O)OCCB(O)O: 62
O=C(CCO)CB(O)O: 103
OCC[C@H]1O[C@@H]1B(O)O: 230